Reaction thermochemistry (calculated, gas phase, 298.15 K, from a machine-learned potential, ±3 kJ/mol)

reaction,heat of reaction (kJ/mol),ΔG (kJ/mol)
CC(=O)OCC1CO1 + ClCl = CC(=O)OC(Cl)C1CO1 + Cl,-118.5,-116.3
CC(=O)OCC1CO1 + ClCl = CC(=O)OCC1(Cl)CO1 + Cl,-130.4,-126.0
CC(=O)OCC1CO1 + C = CC1CO1 + COC(C)=O,14.1,5.2
CC(=O)OCC1CO1 + O = CC(=O)OCC(O)CO,-109.3,-59.4
O=C(O)c1cc2cccc(Br)c2[nH]1 + ClCl = O=C(O)c1cc2cc(Cl)cc(Br)c2[nH]1 + Cl,-118.4,-116.5
O=C(O)c1cc2cccc(Br)c2[nH]1 + Cl = O=C(O)c1cc2cccc(Cl)c2[nH]1 + Br,6.1,6.0
O=C(O)c1cc2cccc(Br)c2[nH]1 + CN = CNC(=O)c1cc2cccc(Br)c2[nH]1 + O,-30.8,-29.9
O=C(O)c1cc2cccc(Br)c2[nH]1 + O[N+](=O)[O-] = O=C(O)c1cc2ccc([N+](=O)[O-])c(Br)c2[nH]1 + O,-100.2,-93.9
CS(=O)(=O)C1CCN(S)C1 + ClCl = CS(=O)(=O)C1CCN(S)C1Cl + Cl,-139.4,-136.6
CS(=O)(=O)C1CCN(S)C1 + ClCl = CS(=O)(=O)C1(Cl)CCN(S)C1 + Cl,-110.4,-106.6
CC(=O)CCC(C)NC(C)=O + C#N = CC(=O)NC(C)CCC(C)(O)C#N,-35.0,18.7
CC(=O)CCC(C)NC(C)=O + O = CC(=O)CCC(C)N + CC(=O)O,27.2,23.6
CC(=O)CCC(C)NC(C)=O + ClCl = CC(=O)CCC(C)(Cl)NC(C)=O + Cl,-124.3,-119.1
CC(=O)CCC(C)NC(C)=O + C = CC=O + CCCC(C)NC(C)=O,51.5,41.1
CC(C)c1cc(O)cc(C#N)c1 + ClCl = CC(C)c1cc(O)c(Cl)c(C#N)c1 + Cl,-120.2,-117.1
CC(C)c1cc(O)cc(C#N)c1 + C = CCC + Cc1cc(O)cc(C#N)c1,16.3,5.9
CC(C)c1cc(O)cc(C#N)c1 + ClCl = CC(CCl)c1cc(O)cc(C#N)c1 + Cl,-117.5,-115.3
CC(C)c1cc(O)cc(C#N)c1 + ClCl = CC(C)(Cl)c1cc(O)cc(C#N)c1 + Cl,-127.5,-121.9
CN(CN)c1nnns1 + ClCl = NCN(CCl)c1nnns1 + Cl,-128.2,-123.0
CN(CN)c1nnns1 + ClCl = CN(c1nnns1)C(N)Cl + Cl,-134.5,-128.4
CCc1cnnn1C + ClCl = CCc1c(Cl)nnn1C + Cl,-114.3,-112.1
CCc1cnnn1C + O[N+](=O)[O-] = CCc1c([N+](=O)[O-])nnn1C + O,-111.8,-104.7
CCc1cnnn1C + ClCl = CCc1cnnn1CCl + Cl,-112.3,-108.7
Cc1ccc(C(Cl)CCO)cc1 + C = CCO + Cc1ccc(C(C)Cl)cc1,14.6,4.9
Cc1ccc(C(Cl)CCO)cc1 = Cc1ccc(C(Cl)CC=O)cc1 + [H][H],76.8,40.4
Cc1ccc(C(Cl)CCO)cc1 + ClCl = Cc1ccc(C(Cl)C(Cl)CO)cc1 + Cl,-124.7,-120.1
Cc1ccc(C(Cl)CCO)cc1 + ClCl = Cc1ccc(C(Cl)CCO)cc1Cl + Cl,-126.6,-121.0